**Computed bond dissociation enthalpy by substituent (isolated molecules, 298.15 K, from a machine-learned potential, ±2 kJ/mol)**

{"substituent": "hydroxy", "molecule": "O=Cc1ccc2c(O)c[nH]c2c1", "product": "O=Cc1[c]c2[nH]cc(O)c2cc1 + [H]", "bond_dissociation_enthalpy_kj_per_mol": 478.8}
{"substituent": "carboxy", "molecule": "O=Cc1ccc2c(C(=O)O)c[nH]c2c1", "product": "O=Cc1[c]c2[nH]cc(C(=O)O)c2cc1 + [H]", "bond_dissociation_enthalpy_kj_per_mol": 481.1}
{"substituent": "cyclopropyl", "molecule": "O=Cc1ccc2c(C3CC3)c[nH]c2c1", "product": "O=Cc1[c]c2[nH]cc(C3CC3)c2cc1 + [H]", "bond_dissociation_enthalpy_kj_per_mol": 478.4}
{"substituent": "phenyl", "molecule": "O=Cc1ccc2c(-c3ccccc3)c[nH]c2c1", "product": "O=Cc1[c]c2[nH]cc(-c3ccccc3)c2cc1 + [H]", "bond_dissociation_enthalpy_kj_per_mol": 478.7}
{"substituent": "dimethylamino", "molecule": "CN(C)c1c[nH]c2cc(C=O)ccc12", "product": "CN(C)c1c[nH]c2[c]c(C=O)ccc12 + [H]", "bond_dissociation_enthalpy_kj_per_mol": 478.4}
{"substituent": "benzyl", "molecule": "O=Cc1ccc2c(Cc3ccccc3)c[nH]c2c1", "product": "O=Cc1[c]c2[nH]cc(Cc3ccccc3)c2cc1 + [H]", "bond_dissociation_enthalpy_kj_per_mol": 478.2}
{"substituent": "methylsulfonyl", "molecule": "CS(=O)(=O)c1c[nH]c2cc(C=O)ccc12", "product": "CS(=O)(=O)c1c[nH]c2[c]c(C=O)ccc12 + [H]", "bond_dissociation_enthalpy_kj_per_mol": 481.0}
{"substituent": "trifluoromethyl", "molecule": "O=Cc1ccc2c(C(F)(F)F)c[nH]c2c1", "product": "O=Cc1[c]c2[nH]cc(C(F)(F)F)c2cc1 + [H]", "bond_dissociation_enthalpy_kj_per_mol": 481.1}
{"substituent": "formyl", "molecule": "O=Cc1ccc2c(C=O)c[nH]c2c1", "product": "O=Cc1[c]c2[nH]cc(C=O)c2cc1 + [H]", "bond_dissociation_enthalpy_kj_per_mol": 481.0}
{"substituent": "acetamido", "molecule": "CC(=O)Nc1c[nH]c2cc(C=O)ccc12", "product": "CC(=O)Nc1c[nH]c2[c]c(C=O)ccc12 + [H]", "bond_dissociation_enthalpy_kj_per_mol": 478.6}
{"substituent": "bromo", "molecule": "O=Cc1ccc2c(Br)c[nH]c2c1", "product": "O=Cc1[c]c2[nH]cc(Br)c2cc1 + [H]", "bond_dissociation_enthalpy_kj_per_mol": 480.0}
{"substituent": "methoxy", "molecule": "COc1c[nH]c2cc(C=O)ccc12", "product": "COc1c[nH]c2[c]c(C=O)ccc12 + [H]", "bond_dissociation_enthalpy_kj_per_mol": 479.3}